**Vibrations of C=C[C@H](N)C(=O)OCCl, C5H8ClNO2 (computed, gas phase, harmonic)**

Frequencies (harmonic, cm-1): 34, 59, 80, 109, 179, 222, 280, 313, 360, 370, 463, 568, 623, 654, 754, 785, 865, 917, 957, 963, 1024, 1030, 1054, 1061, 1155, 1176, 1267, 1296, 1307, 1328, 1376, 1409, 1449, 1485, 1667, 1694, 1822, 3037, 3126, 3160, 3188, 3209, 3256, 3504, 3586
Zero-point energy: 83.2 kcal/mol
Entropy at 298.15 K (vibrations below 60 cm^-1 counted as 60): 418.0 J/(mol K)
Rotational constants (GHz): 3.328, 0.651, 0.596